## Effects of one substituent, computed (isolated molecules)

### Length of the C-C bond

substituent    molecule        length of the C-C bond (Å)
H              CC(O)=S         1.492
isopropyl      CC(C)CC(O)=S    1.496
hydroxymethyl  OCCC(O)=S       1.498
chloro         OC(=S)CCl       1.500
2-oxopropyl    CC(=O)CCC(O)=S  1.500

### Length of the C:C bond

substituent      molecule              length of the C:C bond (Å)
cyclopropyl      Oc1csc(C2CC2)n1       1.362
phenyl           Oc1csc(-c2ccccc2)n1   1.364
trifluoromethyl  Oc1csc(C(F)(F)F)n1    1.366
cyano            N#Cc1nc(O)cs1         1.370
methylsulfonyl   CS(=O)(=O)c1nc(O)cs1  1.371

### Length of the C:O bond

substituent     molecule                        length of the C:O bond (Å)
ethynyl         C#Cc1cc(CC(C)=O)on1             1.348
2-oxopropyl     CC(=O)Cc1cc(CC(C)=O)on1         1.348
4-cyanophenyl   CC(=O)Cc1cc(-c2ccc(C#N)cc2)no1  1.350
dihydroxyboryl  CC(=O)Cc1cc(B(O)O)no1           1.350
acetyl          CC(=O)Cc1cc(C(C)=O)no1          1.353